Enthalpies of isomers of C4H7F3N2O, computed (gas phase, 298.15 K, ±0.2 kcal/mol)

isomer,relative enthalpy (kcal/mol)
NC/C(CC(F)(F)F)=N/O,0.0
NC/C(CC(F)(F)F)=N\O,0.4